Computed tautomeric equilibria (isolated molecules, 298.15 K, ±0.4 kcal/mol)

tautomer A,tautomer B,ΔH (A to B) (kcal/mol),ΔG (A to B) (kcal/mol),B at equilibrium (%)
CCCOC(=O)CCl,CCCOC(O)=CCl,22.0,22.4,<1